**Computed reaction enthalpies from bond strengths (gas phase, 298.15 K, bond dissociation enthalpies in kcal/mol, machine-learned potential, ±0.5 kcal/mol)**

CN(C)C1CCN(C(=O)O)C1 + ammonia, N -> CN(C)N + O=C(O)N1CCCC1; broken N-C in CN(C)C1CCN(C(=O)O)C1 79.0, N-H in ammonia, N 107.2; formed N-N in CN(C)N 62.4, C-H in O=C(O)N1CCCC1 99.0; ΔH 186.2 - 161.4 = 24.8 kcal/mol